Bond dissociation enthalpies, calculated (isolated molecules, 298.15 K, from a machine-learned potential, ±2 kJ/mol)

C=CCC=CNC(O)C=C

bond	radicals formed	bond dissociation enthalpy (kJ/mol)
C-N	C=CCC=C[NH] + C=C[CH]O	233
C-H	C=C[CH]C=CNC(O)C=C + [H]	317
C-O	C=C[CH]NC=CCC=C + [OH]	326
C-H	C=CCC=CN[C](O)C=C + [H]	337
C-C	[CH]=C + [CH2]C=CNC(O)C=C	347
C-C	[CH2]C=C + [CH]=CNC(O)C=C	359
N-H	C=CCC=C[N]C(O)C=C + [H]	360
C-C	C=CCC=CN[CH]O + [CH]=C	404
C-N	[CH]=CCC=C + C=CC([NH])O	421
O-H	C=CCC=CNC([O])C=C + [H]	444
C-H	C=CCC=[C]NC(O)C=C + [H]	447
C-H	C=[C]CC=CNC(O)C=C + [H]	450
C-H	C=CC[C]=CNC(O)C=C + [H]	457
C-H	C=[C]C(O)NC=CCC=C + [H]	464
C-H	[CH]=CCC=CNC(O)C=C + [H]	466
C-H	[CH]=CC(O)NC=CCC=C + [H]	468

CCc1nccc(C(F)(F)F)n1

bond	radicals formed	bond dissociation enthalpy (kJ/mol)
C-C	[CH3] + [CH2]c1nccc(C(F)(F)F)n1	337
C-H	C[CH]c1nccc(C(F)(F)F)n1 + [H]	369
C-C	CCc1n[c]ccn1 + F[C](F)F	428
C-H	[CH2]Cc1nccc(C(F)(F)F)n1 + [H]	428
C-C	[CH2]C + FC(F)(F)c1ccn[c]n1	431
C-H	CCc1n[c]cc(C(F)(F)F)n1 + [H]	447
C-H	CCc1nc[c]c(C(F)(F)F)n1 + [H]	485
C-F	CCc1nccc([C](F)F)n1 + [F]	535